## Calculated conformers (gas phase, atoms numbered as in the SMILES, hydrogens last, ±0.4 kJ/mol)

### O=C(/C=C\CO)Cc1ccc(Cl)cc1

conformer  shape                                                                                                                     ΔE (kJ/mol)
1          O1-C2-C3-C4 18°; C3-C4-C5-O6 -69°; C4-C5-O6-H19 71°; O1-C2-C7-C8 105°; C2-C7-C8-C9 -64°; hydrogen bond O6-H···O1 1.97 Å   0.0
2          O1-C2-C3-C4 -17°; C3-C4-C5-O6 70°; C4-C5-O6-H19 -71°; O1-C2-C7-C8 112°; C2-C7-C8-C9 -63°; hydrogen bond O6-H···O1 1.97 Å  0.2
3          O1-C2-C3-C4 15°; C3-C4-C5-O6 -69°; C4-C5-O6-H19 71°; O1-C2-C7-C8 -113°; C2-C7-C8-C9 68°; hydrogen bond O6-H···O1 1.96 Å   0.2
4          O1-C2-C3-C4 -20°; C3-C4-C5-O6 71°; C4-C5-O6-H19 -71°; O1-C2-C7-C8 109°; C2-C7-C8-C9 108°; hydrogen bond O6-H···O1 1.98 Å  0.3

### CS[C@@](CCc1ccc(S(C)(=O)=O)cc1)([C@@H]1CO1)N(C)C

conformer  shape                                                                                        ΔE (kJ/mol)
1          C1-S2-C3-C4 -39°; S2-C3-C4-C5 -175°; C3-C4-C5-C6 176°; C4-C5-C6-C7 -96°; C8-C9-S10-C11 -90°  0.0
2          C1-S2-C3-C4 -152°; S2-C3-C4-C5 -179°; C3-C4-C5-C6 173°; C4-C5-C6-C7 85°; C8-C9-S10-C11 89°   5.0
3          C1-S2-C3-C4 32°; S2-C3-C4-C5 177°; C3-C4-C5-C6 85°; C4-C5-C6-C7 73°; C8-C9-S10-C11 -88°      8.2
4          C1-S2-C3-C4 -70°; S2-C3-C4-C5 -67°; C3-C4-C5-C6 172°; C4-C5-C6-C7 81°; C8-C9-S10-C11 87°     10.9
5          C1-S2-C3-C4 171°; S2-C3-C4-C5 179°; C3-C4-C5-C6 82°; C4-C5-C6-C7 -109°; C8-C9-S10-C11 90°    14.6

### CS[C@@](CCc1ccc(S(C)(=O)=O)cc1)([C@H]1CO1)N(C)C

conformer  shape                                                                                       ΔE (kJ/mol)
1          C1-S2-C3-C4 32°; S2-C3-C4-C5 -176°; C3-C4-C5-C6 -73°; C4-C5-C6-C7 120°; C8-C9-S10-C11 90°   0.0
2          C1-S2-C3-C4 168°; S2-C3-C4-C5 53°; C3-C4-C5-C6 67°; C4-C5-C6-C7 -124°; C8-C9-S10-C11 90°    6.9
3          C1-S2-C3-C4 169°; S2-C3-C4-C5 53°; C3-C4-C5-C6 66°; C4-C5-C6-C7 -123°; C8-C9-S10-C11 89°    6.9
4          C1-S2-C3-C4 -68°; S2-C3-C4-C5 -28°; C3-C4-C5-C6 -174°; C4-C5-C6-C7 93°; C8-C9-S10-C11 -92°  13.3
5          C1-S2-C3-C4 171°; S2-C3-C4-C5 65°; C3-C4-C5-C6 -76°; C4-C5-C6-C7 126°; C8-C9-S10-C11 87°    14.6

### CC(=O)[C@@H](F)[C@@]1(C)O[C@H](N)[C@](Cl)(C(=O)N[C@@]2(C)CCC[C@@H]2S)O1

conformer  shape                                                                                                                               ΔE (kJ/mol)
1          C1-C2-C4-F5 -15°; C2-C4-C6-C7 72°; O8-C9-N10-H32 174°; C9-C11-C13-O14 50°; C11-C13-N15-C16 -179°                                    0.0
2          C1-C2-C4-F5 39°; C2-C4-C6-C7 -58°; O8-C9-N10-H32 173°; C9-C11-C13-O14 46°; C11-C13-N15-C16 174°                                     5.4
3          C1-C2-C4-F5 -34°; C2-C4-C6-C7 175°; O8-C9-N10-H32 176°; C9-C11-C13-O14 48°; C11-C13-N15-C16 178°; hydrogen bond N10-H···O14 2.29 Å  7.7
4          C1-C2-C4-F5 -45°; C2-C4-C6-C7 -82°; O8-C9-N10-H32 57°; C9-C11-C13-O14 46°; C11-C13-N15-C16 178°                                     13.0
5          C1-C2-C4-F5 146°; C2-C4-C6-C7 -71°; O8-C9-N10-H32 169°; C9-C11-C13-O14 46°; C11-C13-N15-C16 -176°                                   13.9

### CC(=O)[C@@H](F)[C@@]1(C)O[C@H](N)[C@](Cl)(C(=O)N[C@@]2(C)CCC[C@H]2S)O1

conformer  shape                                                                                                                                ΔE (kJ/mol)
1          C1-C2-C4-F5 -20°; C2-C4-C6-C7 -72°; O8-C9-N10-H32 72°; C9-C11-C13-O14 -62°; C11-C13-N15-C16 -178°; hydrogen bond N10-H···O14 2.29 Å  0.0
2          C1-C2-C4-F5 -16°; C2-C4-C6-C7 71°; O8-C9-N10-H32 59°; C9-C11-C13-O14 43°; C11-C13-N15-C16 177°; hydrogen bond N10-H···O14 2.24 Å     9.0
3          C1-C2-C4-F5 -18°; C2-C4-C6-C7 -70°; O8-C9-N10-H32 62°; C9-C11-C13-O14 41°; C11-C13-N15-C16 -177°; hydrogen bond N10-H···O14 2.09 Å   11.0
4          C1-C2-C4-F5 -17°; C2-C4-C6-C7 71°; O8-C9-N10-H32 170°; C9-C11-C13-O14 52°; C11-C13-N15-C16 -172°                                     17.5
5          C1-C2-C4-F5 -16°; C2-C4-C6-C7 -62°; O8-C9-N10-H32 177°; C9-C11-C13-O14 41°; C11-C13-N15-C16 -171°                                    19.7

### CC(=O)[C@@H](F)[C@]1(C)O[C@@H](N)[C@@](Cl)(C(=O)N[C@]2(C)CCC[C@@H]2S)O1

conformer  shape                                                                                                                                   ΔE (kJ/mol)
1          C1-C2-C4-F5 -25°; C2-C4-C6-C7 -169°; O8-C9-N10-H32 -178°; C9-C11-C13-O14 -48°; C11-C13-N15-C16 -178°; hydrogen bond N10-H···O14 2.26 Å  0.0
2          C1-C2-C4-F5 -21°; C2-C4-C6-C7 62°; O8-C9-N10-H32 -74°; C9-C11-C13-O14 55°; C11-C13-N15-C16 -180°; hydrogen bond N10-H···O14 2.26 Å      5.6
3          C1-C2-C4-F5 -10°; C2-C4-C6-C7 -57°; O8-C9-N10-H32 -59°; C9-C11-C13-O14 -37°; C11-C13-N15-C16 172°; hydrogen bond N10-H···O14 2.28 Å     8.4
4          C1-C2-C4-F5 -19°; C2-C4-C6-C7 69°; O8-C9-N10-H32 -179°; C9-C11-C13-O14 -44°; C11-C13-N15-C16 169°; hydrogen bond N10-H···O14 2.25 Å     9.5